Calculated bond dissociation enthalpies (gas phase, 298.15 K, some bonds left out, ±0.6 kcal/mol)

**C=CCCOCOCc1ccc(N)cc1**

bond: radicals formed | bond dissociation enthalpy (kcal/mol)
C-C: vinyl radical ([CH]=C) + [CH2]COCOCc1ccc(N)cc1 | 101.2
C-C: allyl radical ([CH2]C=C) + [CH2]OCOCc1ccc(N)cc1 | 74.1
C-O: [CH2]CC=C + Nc1ccc(COC[O])cc1 | 85.7
C-O: C=CCC[O] + [CH2]OCc1ccc(N)cc1 | 89.7
C-O: [CH2]OCCC=C + Nc1ccc(C[O])cc1 | 89.6
C-O: C=CCCOC[O] + [CH2]c1ccc(N)cc1 | 72.5
C-C: [CH2]OCOCCC=C + Nc1cc[c]cc1 | 101.7
C-N: C=CCCOCOCc1cc[c]cc1 + amino radical ([NH2]) | 104.2
C-H: [CH]=CCCOCOCc1ccc(N)cc1 + hydrogen atom ([H]) | 111.3
C-H: C=[C]CCOCOCc1ccc(N)cc1 + hydrogen atom ([H]) | 107.8
C-H: C=C[CH]COCOCc1ccc(N)cc1 + hydrogen atom ([H]) | 86.0
C-H: C=CC[CH]OCOCc1ccc(N)cc1 + hydrogen atom ([H]) | 95.5
C-H: C=CCCO[CH]OCc1ccc(N)cc1 + hydrogen atom ([H]) | 97.8
C-H: C=CCCOCO[CH]c1ccc(N)cc1 + hydrogen atom ([H]) | 84.9
C-H: C=CCCOCOCc1[c]cc(N)cc1 + hydrogen atom ([H]) | 112.7
C-H: C=CCCOCOCc1c[c]c(N)cc1 + hydrogen atom ([H]) | 113.0
N-H: C=CCCOCOCc1ccc([NH])cc1 + hydrogen atom ([H]) | 90.6

**C=CC1COC(C(=O)OC)C(C#N)C1**

C-C: vinyl radical ([CH]=C) + COC(=O)C1OC[CH]CC1C#N | 101.2
C-C: C=CC1CO[CH]C(C#N)C1 + CO[C]=O | 87.6
C-O: C=CC1COC([C]=O)C(C#N)C1 + methoxy radical (C[O]) | 100.9
C-O: C=CC1COC(C([O])=O)C(C#N)C1 + methyl radical ([CH3]) | 89.8
C-C: C=CC1C[CH]C(C(=O)OC)OC1 + [C]#N | 118.8
C-H: [CH]=CC1COC(C(=O)OC)C(C#N)C1 + hydrogen atom ([H]) | 111.2
C-H: C=[C]C1COC(C(=O)OC)C(C#N)C1 + hydrogen atom ([H]) | 108.4
C-H: C=C[C]1COC(C(=O)OC)C(C#N)C1 + hydrogen atom ([H]) | 85.4
C-H: C=CC1[CH]OC(C(=O)OC)C(C#N)C1 + hydrogen atom ([H]) | 97.6
C-H: [CH2]OC(=O)C1OCC(C=C)CC1C#N + hydrogen atom ([H]) | 100.0
C-H: C=CC1COC(C(=O)OC)[C](C#N)C1 + hydrogen atom ([H]) | 92.6
C-H: C=CC1[CH]C(C#N)C(C(=O)OC)OC1 + hydrogen atom ([H]) | 100.4

**N#CC(N)Cc1ccc(C(F)(F)F)cc1**

C-C: [C]#N + N[CH]Cc1ccc(C(F)(F)F)cc1 | 112.0
C-N: N#C[CH]Cc1ccc(C(F)(F)F)cc1 + amino radical ([NH2]) | 79.6
C-C: N#C[CH]N + [CH2]c1ccc(C(F)(F)F)cc1 | 62.7
C-C: [CH2]C(N)C#N + FC(F)(F)c1cc[c]cc1 | 105.4
C-C: N#CC(N)Cc1cc[c]cc1 + F[C](F)F | 110.5
C-F: N#CC(N)Cc1ccc([C](F)F)cc1 + fluorine atom ([F]) | 119.1
C-H: N#C[C](N)Cc1ccc(C(F)(F)F)cc1 + hydrogen atom ([H]) | 83.3
N-H: N#CC([NH])Cc1ccc(C(F)(F)F)cc1 + hydrogen atom ([H]) | 103.8
C-H: N#CC(N)[CH]c1ccc(C(F)(F)F)cc1 + hydrogen atom ([H]) | 91.4
C-H: N#CC(N)Cc1[c]cc(C(F)(F)F)cc1 + hydrogen atom ([H]) | 113.8
C-H: N#CC(N)Cc1c[c]c(C(F)(F)F)cc1 + hydrogen atom ([H]) | 114.3

**CSCC(F)c1ccccc1**

C-S: methyl radical ([CH3]) + FC(C[S])c1ccccc1 | 74.4
C-S: C[S] + [CH2]C(F)c1ccccc1 | 74.9
C-C: [CH2]SC + F[CH]c1ccccc1 | 72.5
C-F: CSC[CH]c1ccccc1 + fluorine atom ([F]) | 101.3
C-C: CSC[CH]F + phenyl radical ([c]1ccccc1) | 102.9
C-H: [CH2]SCC(F)c1ccccc1 + hydrogen atom ([H]) | 94.6
C-H: CS[CH]C(F)c1ccccc1 + hydrogen atom ([H]) | 93.5
C-H: CSC[C](F)c1ccccc1 + hydrogen atom ([H]) | 87.3
C-H: CSCC(F)c1[c]cccc1 + hydrogen atom ([H]) | 113.3
C-H: CSCC(F)c1c[c]ccc1 + hydrogen atom ([H]) | 112.7
C-H: CSCC(F)c1cc[c]cc1 + hydrogen atom ([H]) | 112.9

**NCCC(O)c1cccs1**

C-N: amino radical ([NH2]) + [CH2]CC(O)c1cccs1 | 88.0
C-C: [CH2]N + [CH2]C(O)c1cccs1 | 87.0
C-C: [CH2]CN + O[CH]c1cccs1 | 77.5
C-O: NCC[CH]c1cccs1 + hydroxyl radical ([OH]) | 83.0
C-C: NCC[CH]O + [c]1cccs1 | 102.6
N-H: [NH]CCC(O)c1cccs1 + hydrogen atom ([H]) | 100.3
C-H: N[CH]CC(O)c1cccs1 + hydrogen atom ([H]) | 93.1
C-H: NC[CH]C(O)c1cccs1 + hydrogen atom ([H]) | 101.3
C-H: NCC[C](O)c1cccs1 + hydrogen atom ([H]) | 78.9
O-H: NCCC([O])c1cccs1 + hydrogen atom ([H]) | 108.8
C-H: NCCC(O)c1[c]ccs1 + hydrogen atom ([H]) | 115.3
C-H: NCCC(O)c1c[c]cs1 + hydrogen atom ([H]) | 115.0
C-H: NCCC(O)c1cc[c]s1 + hydrogen atom ([H]) | 117.3

**CNS(=O)(=O)c1cccc(Cc2ccccc2)c1**

C-N: methyl radical ([CH3]) + [NH]S(=O)(=O)c1cccc(Cc2ccccc2)c1 | 89.2
N-S: C[NH] + O=[S](=O)c1cccc(Cc2ccccc2)c1 | 74.9
C-S: CN[S](=O)=O + [c]1cccc(Cc2ccccc2)c1 | 86.0
C-C: CNS(=O)(=O)c1c[c]ccc1 + benzyl radical ([CH2]c1ccccc1) | 92.2
C-C: [CH2]c1cccc(S(=O)(=O)NC)c1 + phenyl radical ([c]1ccccc1) | 91.6
C-H: [CH2]NS(=O)(=O)c1cccc(Cc2ccccc2)c1 + hydrogen atom ([H]) | 96.3
N-H: C[N]S(=O)(=O)c1cccc(Cc2ccccc2)c1 + hydrogen atom ([H]) | 103.1
C-H: CNS(=O)(=O)c1[c]ccc(Cc2ccccc2)c1 + hydrogen atom ([H]) | 114.9
C-H: CNS(=O)(=O)c1c[c]cc(Cc2ccccc2)c1 + hydrogen atom ([H]) | 112.9
C-H: CNS(=O)(=O)c1cc[c]c(Cc2ccccc2)c1 + hydrogen atom ([H]) | 113.0
C-H: CNS(=O)(=O)c1cccc([CH]c2ccccc2)c1 + hydrogen atom ([H]) | 83.6
C-H: CNS(=O)(=O)c1cccc(Cc2[c]cccc2)c1 + hydrogen atom ([H]) | 112.8
C-H: CNS(=O)(=O)c1cccc(Cc2c[c]ccc2)c1 + hydrogen atom ([H]) | 112.6
C-H: CNS(=O)(=O)c1cccc(Cc2cc[c]cc2)c1 + hydrogen atom ([H]) | 113.0
C-H: CNS(=O)(=O)c1[c]c(Cc2ccccc2)ccc1 + hydrogen atom ([H]) | 113.7

**OCC1CN(F)CCO1**

C-O: hydroxyl radical ([OH]) + [CH2]C1CN(F)CCO1 | 95.9
C-C: [CH2]O + FN1C[CH]OCC1 | 87.0
F-N: OCC1C[N]CCO1 + fluorine atom ([F]) | 71.0
O-H: [O]CC1CN(F)CCO1 + hydrogen atom ([H]) | 107.3
C-H: O[CH]C1CN(F)CCO1 + hydrogen atom ([H]) | 96.4
C-H: OC[C]1CN(F)CCO1 + hydrogen atom ([H]) | 97.0
C-H: OCC1CN(F)C[CH]O1 + hydrogen atom ([H]) | 97.6

**CCc1oc(Cl)cc1C=O**

C-C: methyl radical ([CH3]) + [CH2]c1oc(Cl)cc1C=O | 72.4
C-C: ethyl radical ([CH2]C) + O=Cc1[c]oc(Cl)c1 | 113.1
C-Cl: CCc1o[c]cc1C=O + chlorine atom ([Cl]) | 101.1
C-C: CCc1[c]cc(Cl)o1 + formyl radical ([CH]=O) | 105.8
C-H: [CH2]Cc1oc(Cl)cc1C=O + hydrogen atom ([H]) | 102.2
C-H: CCc1oc(Cl)[c]c1C=O + hydrogen atom ([H]) | 121.5
C-H: CCc1oc(Cl)cc1[C]=O + hydrogen atom ([H]) | 89.4